Computed binding of pairs of molecules (isolated molecules, best geometry found, against the relaxed molecules far apart, ±0.1 kcal/mol)

| pair | energy gained on contact (kcal/mol) | closest contact |
| --- | --- | --- |
| OCCCF with ethylene oxide (C1CO1) | 5.7 | H···O 1.89 Å |
| O[C@@H]([SiH3])S with benzonitrile (N#Cc1ccccc1) | 5.8 | H···N 2.33 Å |
| O=C([SiH3])C(=O)S with thiophene (c1ccsc1) | 5.2 | O···H 2.98 Å |
| [SiH3]/C=C/C[SiH3] with acetone (CC(C)=O) | 4.5 | H···O 2.50 Å |
| NCCN=O with formaldehyde (C=O) | 3.6 | H···O 2.39 Å |
| C#C[C@@H](C)CO with ammonia (N) | 7.0 | H···N 1.90 Å |
| C#CCOC=O with ammonia (N) | 4.7 | O···H 2.27 Å |
| OC=O with methyl formate (COC=O) | 6.6 | H···O 1.85 Å |